Reaction enthalpies from bond strengths (computed, isolated molecules, 298.15 K, bond dissociation enthalpies in kcal/mol, ±0.6 kcal/mol)

CC(=O)N1CCN(C(C)(C)C)CC1 + ammonia (N) → CC(C)(C)N1CCN(N)CC1 + acetaldehyde (CC=O): ΔH 45.1 kcal/mol
  broken: N-C in CC(=O)N1CCN(C(C)(C)C)CC1 91.4, N-H in ammonia (N) 107.2
  formed: N-N in CC(C)(C)N1CCN(N)CC1 64.4, C-H in acetaldehyde (CC=O) 89.1

CC(=O)N1CCN(Cc2ccccc2)CC1 + water (O) → CC(=O)N1CCN(CO)CC1 + benzene (c1ccccc1): ΔH 11.2 kcal/mol
  broken: C-C in CC(=O)N1CCN(Cc2ccccc2)CC1 96.9, O-H in water (O) 118.6
  formed: C-O in CC(=O)N1CCN(CO)CC1 91.7, C-H in benzene (c1ccccc1) 112.6